## Calculated enthalpies of homolysis (gas phase, 298.15 K, some bonds left out, ±0.5 kcal/mol)

### Oc1cc(Br)n[nH]1

bond: radicals formed; enthalpy of homolysis (kcal/mol)
C-H: Oc1[c]c(Br)n[nH]1 + hydrogen atom ([H]); 122.3
C-O: hydroxyl radical ([OH]) + Brc1c[c][nH]n1; 116.0
N-H: OC1=CC(Br)=N[N]1 + hydrogen atom ([H]); 94.0
C-Br: Oc1c[c]n[nH]1 + bromine atom ([Br]); 84.3
O-H: [O]c1cc(Br)n[nH]1 + hydrogen atom ([H]); 77.5

### CC(=O)CS(=O)(=O)O

O-H: CC(=O)CS([O])(=O)=O + hydrogen atom ([H]); 112.7
C-H: CC(=O)[CH]S(=O)(=O)O + hydrogen atom ([H]); 97.3
C-H: [CH2]C(=O)CS(=O)(=O)O + hydrogen atom ([H]); 96.4
O-S: CC(=O)C[S](=O)=O + hydroxyl radical ([OH]); 93.2
C-C: methyl radical ([CH3]) + O=[C]CS(=O)(=O)O; 88.5
C-C: acetyl radical (C[C]=O) + [CH2]S(=O)(=O)O; 86.7
C-S: [CH2]C(C)=O + O=[S](=O)O; 73.1

### CC(=O)C(Br)CO

O-H: CC(=O)C(Br)C[O] + hydrogen atom ([H]); 107.8
C-H: [CH2]C(=O)C(Br)CO + hydrogen atom ([H]); 97.3
C-O: [CH2]C(Br)C(C)=O + hydroxyl radical ([OH]); 94.2
C-H: CC(=O)[C](Br)CO + hydrogen atom ([H]); 90.8
C-C: methyl radical ([CH3]) + O=[C]C(Br)CO; 88.2
C-C: acetyl radical (C[C]=O) + OC[CH]Br; 83.1
C-C: CC(=O)[CH]Br + [CH2]O; 80.6
C-Br: CC(=O)[CH]CO + bromine atom ([Br]); 63.0

### C=CCC=CCC=C

C-H: [CH]=CCC=CCC=C + hydrogen atom ([H]); 111.2
C-H: C=CC[C]=CCC=C + hydrogen atom ([H]); 108.8
C-H: C=[C]CC=CCC=C + hydrogen atom ([H]); 107.9
C-C: allyl radical ([CH2]C=C) + [CH]=CCC=C; 86.4
C-C: vinyl radical ([CH]=C) + [CH2]C=CCC=C; 85.7
C-H: C=C[CH]C=CCC=C + hydrogen atom ([H]); 77.2

### CC(=O)Nc1ncno1

C-N: CC([NH])=O + [c]1ncno1; 119.5
C-H: CC(=O)Nc1n[c]no1 + hydrogen atom ([H]); 118.6
C-H: [CH2]C(=O)Nc1ncno1 + hydrogen atom ([H]); 98.0
C-C: methyl radical ([CH3]) + O=[C]Nc1ncno1; 91.3
C-N: acetyl radical (C[C]=O) + [NH]c1ncno1; 86.1

### O=CC1CCCNC1

C-H: O=CC1C[CH]CNC1 + hydrogen atom ([H]); 100.2
C-H: O=CC1[CH]CCNC1 + hydrogen atom ([H]); 99.9
N-H: O=CC1CCC[N]C1 + hydrogen atom ([H]); 95.9
C-H: O=CC1CC[CH]NC1 + hydrogen atom ([H]); 92.3
C-H: O=CC1[CH]NCCC1 + hydrogen atom ([H]); 92.2
C-H: O=[C]C1CCCNC1 + hydrogen atom ([H]); 89.5
C-H: O=C[C]1CCCNC1 + hydrogen atom ([H]); 88.4
C-C: formyl radical ([CH]=O) + [CH]1CCCNC1; 84.1